# Bonds broken and formed (calculated, gas phase, 298.15 K, bond dissociation enthalpies in kcal/mol, from a machine-learned potential, ±0.6 kcal/mol)

COC(O)(Cc1ccc(F)cc1)C(C)(C)C + N -> CON + CC(C)(C)C(O)Cc1ccc(F)cc1; broken O-C in COC(O)(Cc1ccc(F)cc1)C(C)(C)C 86.5, N-H in N 107.2; formed O-N in CON 55.3, C-H in CC(C)(C)C(O)Cc1ccc(F)cc1 94.3; ΔH 193.7 - 149.6 = 44.1 kcal/mol